Calculated reaction enthalpies from bond strengths (isolated molecules, 298.15 K, bond dissociation enthalpies in kJ/mol, machine-learned potential, ±2 kJ/mol)

CC(=O)OCCCC=O + hydrogen bromide (Br) -> O=CCBr + ethyl acetate (CCOC(C)=O): ΔH 30.4 kJ/mol
  broken: C-C in CC(=O)OCCCC=O 352.6, Br-H in hydrogen bromide (Br) 364.7
  formed: C-Br in O=CCBr 256.4, C-H in ethyl acetate (CCOC(C)=O) 430.5